**Bond strengths (computed, isolated molecules, 298.15 K, machine-learned potential, ±1.9 kJ/mol)**

COC1=CCCC1Br

bond  radicals formed                         bond dissociation enthalpy (kJ/mol)
C-H   COC1=[C]CCC1Br + [H] (hydrogen atom)    482.9
C-O   C[O] (methoxy radical) + BrC1[C]=CCC1   445.6
C-H   [CH2]OC1=CCCC1Br + [H] (hydrogen atom)  412.7
C-H   COC1=CC[CH]C1Br + [H] (hydrogen atom)   398.6
C-H   COC1=CCC[C]1Br + [H] (hydrogen atom)    369.2
C-H   COC1=C[CH]CC1Br + [H] (hydrogen atom)   356.0
C-O   [CH3] (methyl radical) + [O]C1=CCCC1Br  256.8
C-Br  COC1=CCC[CH]1 + [Br] (bromine atom)     247.3

FC(F)(F)c1nncs1

bond  radicals formed                          bond dissociation enthalpy (kJ/mol)
C-F   [F] (fluorine atom) + F[C](F)c1nncs1     521.6
C-H   FC(F)(F)c1nn[c]s1 + [H] (hydrogen atom)  479.8
C-C   F[C](F)F + [c]1nncs1                     442.0

C#CCC1NC1C#C

bond  radicals formed                        bond dissociation enthalpy (kJ/mol)
C-H   [C]#CCC1NC1C#C + [H] (hydrogen atom)   558.3
C-H   [C]#CC1NC1CC#C + [H] (hydrogen atom)   551.5
C-C   C#CCC1[CH]N1 + [C]#C                   545.5
C-C   [C]#C + C#CC1NC1[CH2]                  510.4
C-H   C#CC[C]1NC1C#C + [H] (hydrogen atom)   436.4
C-H   C#CCC1N[C]1C#C + [H] (hydrogen atom)   409.7
N-H   C#CCC1[N]C1C#C + [H] (hydrogen atom)   404.9
C-H   C#C[CH]C1NC1C#C + [H] (hydrogen atom)  365.4
C-C   C#C[CH2] + C#CC1[CH]N1                 356.1